Calculated geometry (gas phase, Å, at the energy minimum)

22
C5H10N2O4S
H 1.592 1.830 2.020
H 1.982 -0.601 2.615
O -0.018 -0.761 2.452
C 1.134 1.050 1.407
H -0.273 1.283 -2.670
H -0.360 -3.488 -0.663
O 1.139 -1.327 -0.488
H -1.862 -2.572 -0.928
N -0.666 -0.393 -1.474
N -0.187 1.435 0.963
O -1.858 2.266 -0.597
C 0.002 0.848 -1.712
C -0.898 -2.575 -0.424
C -0.040 -1.397 -0.790
H 1.813 0.838 0.578
C 1.032 -0.210 2.224
H -0.922 0.812 1.275
H -1.661 -0.436 -1.609
H -1.056 -2.548 0.654
H 1.076 0.689 -1.669
S -0.444 2.091 -0.492
O 0.475 3.166 -0.670

Structure: CC(=O)NCS(=O)(=O)NCC=O

33
C11H16N2O3S
H 1.601 1.748 0.833
C -1.902 2.586 0.672
C 2.042 -1.673 -1.640
C -1.900 0.165 0.792
H -2.879 1.299 -0.742
C -2.279 1.348 0.158
C -1.069 -1.828 -0.489
C -1.141 2.654 1.833
O 0.170 -2.718 -3.089
H -0.159 1.521 3.374
O 1.791 -1.044 1.044
C 2.233 -0.195 0.290
H 3.192 1.739 0.047
O 0.798 -0.328 -3.463
C 2.543 1.208 0.739
H 2.722 0.311 -1.640
C -2.260 -1.175 0.205
H -0.854 3.613 2.240
H 3.005 1.166 1.721
H -0.482 0.029 -1.290
N -0.601 -0.940 -1.557
H -1.362 -2.767 -0.951
C -1.126 0.245 1.952
N 2.467 -0.450 -1.033
H -2.601 -1.848 0.992
H -0.277 -2.017 0.240
H -2.208 3.493 0.170
H -0.803 -0.663 2.443
H 1.852 -2.411 -0.865
H 2.774 -2.056 -2.350
C -0.754 1.478 2.472
S 0.541 -1.433 -2.593
H -3.073 -1.059 -0.512

Structure: CC(=O)NCS(=O)(=O)NCCc1ccccc1